**Conformers of C[Si](C)(C)OB(O)c1c(N)nnnc1Cl, calculated (gas phase, atoms numbered as in the SMILES, hydrogens last, ±0.4 kJ/mol)**

conformer,shape,ΔE (kJ/mol)
1,C1-Si2-O5-B6 -63°; Si2-O5-B6-O7 2°; O5-B6-O7-H25 -179°; O5-B6-C8-C9 -3°; C8-C9-N10-H26 2°; hydrogen bond N10-H···O5 1.95 Å,0.00
2,C1-Si2-O5-B6 3°; Si2-O5-B6-O7 153°; O5-B6-O7-H25 1°; O5-B6-C8-C9 130°; C8-C9-N10-H26 170°; hydrogen bond N10-H···O7 2.18 Å,12.72